**Deprotonation enthalpies, calculated (gas phase, 298.15 K, machine-learned potential, ±0.6 kcal/mol)**

**O=[N+]([O-])COc1c(C(F)(F)F)nsc1Br**

ion formed                             atom  deprotonation enthalpy (kcal/mol)
O=[N+]([O-])[CH-]Oc1c(C(F)(F)F)nsc1Br  C     341.4

**O=[N+]([O-])Cc1ccnc2nccc(Oc3ncsn3)c12**

ion formed                                 atom  deprotonation enthalpy (kcal/mol)
O=[N+]([O-])[CH-]c1ccnc2nccc(Oc3ncsn3)c12  C     329.6